Electron affinities of radicals, calculated (isolated molecules, 298.15 K, ±1.8 kJ/mol)

radical	anion	electron affinity (kJ/mol)
Cc1cc([O])[nH]n1	Cc1cc([O-])[nH]n1	205.0